House of single atoms of C and H, C6H10, calculated:

Start (Å):
H (-2.43, 0.04, 0.02); C (-1.39, 0.03, 0.02); H (-0.10, -0.01, -0.05); H (0.86, -0.15, 0.03); C (2.08, 0.09, 0.04); H (2.47, 0.83, 0.11); C (2.39, 1.88, 0.03); C (2.50, 3.12, 0.06); H (1.64, 3.89, -0.01); H (0.92, 4.70, 0.03); H (0.05, 5.54, 0.06); C (-0.62, 4.88, -0.06); C (-1.47, 4.01, -0.12); H (-2.31, 3.33, 0.01); H (-2.49, 2.36, -0.01); H (-2.51, 1.04, 0.07)

Relaxed: C4H5, C2H2, H2 (hydrogen) and H
Energy released: 21.2 eV, ±2%